Conformers, calculated (isolated molecules, atoms numbered as in the SMILES, hydrogens last, from a machine-learned potential, ±0.1 kcal/mol)

N[C@@]1(Cc2ccco2)CC[C@H]1/C=N\O:

conformer	shape	ΔE (kcal/mol)
1	H15-N1-C2-C3 -61°; N1-C2-C3-C4 178°; C2-C3-C4-C5 89°; C10-C11-C12-N13 -173°; C12-N13-O14-H28 178°	0.00
2	H15-N1-C2-C3 59°; N1-C2-C3-C4 65°; C2-C3-C4-C5 96°; C10-C11-C12-N13 -175°; C12-N13-O14-H28 177°	0.17
3	H15-N1-C2-C3 -173°; N1-C2-C3-C4 -176°; C2-C3-C4-C5 97°; C10-C11-C12-N13 170°; C12-N13-O14-H28 178°	0.86
4	H15-N1-C2-C3 -69°; N1-C2-C3-C4 -63°; C2-C3-C4-C5 96°; C10-C11-C12-N13 -113°; C12-N13-O14-H28 180°	0.89
5	H15-N1-C2-C3 67°; N1-C2-C3-C4 69°; C2-C3-C4-C5 -69°; C10-C11-C12-N13 -179°; C12-N13-O14-H28 176°	1.28

CC(=O)CN(C)C(=O)Cc1ccccc1:

conformer	shape	ΔE (kcal/mol)
1	C1-C2-C4-N5 161°; C2-C4-N5-C6 90°; C4-N5-C7-O8 -6°; N5-C7-C9-C10 -73°; C7-C9-C10-C11 150°	0.00
2	C1-C2-C4-N5 -35°; C2-C4-N5-C6 -79°; C4-N5-C7-O8 -3°; N5-C7-C9-C10 82°; C7-C9-C10-C11 48°	0.47
3	C1-C2-C4-N5 167°; C2-C4-N5-C6 73°; C4-N5-C7-O8 168°; N5-C7-C9-C10 71°; C7-C9-C10-C11 35°	0.67
4	C1-C2-C4-N5 35°; C2-C4-N5-C6 82°; C4-N5-C7-O8 4°; N5-C7-C9-C10 69°; C7-C9-C10-C11 45°	1.20